Electron affinities of radicals (calculated, isolated molecules, 298.15 K, machine-learned potential, ±2 kJ/mol)

{"radical": "Nc1nc(N[O])oc1OC(F)(F)F", "anion": "Nc1nc(N[O-])oc1OC(F)(F)F", "electron_affinity_kj_per_mol": 164.6}
{"radical": "[NH]c1nc(NO)oc1OC(F)(F)F", "anion": "[NH-]c1nc(NO)oc1OC(F)(F)F", "electron_affinity_kj_per_mol": 200.4}
{"radical": "Nc1nc([N]O)oc1OC(F)(F)F", "anion": "Nc1nc([N-]O)oc1OC(F)(F)F", "electron_affinity_kj_per_mol": 210.1}